## Calculated reaction enthalpies from bond strengths (gas phase, 298.15 K, bond dissociation enthalpies in kcal/mol, ±0.5 kcal/mol)

CC(C)(C)CC=NCF + ammonia, N -> CC(C)(C)N + CC=NCF; broken C-C in CC(C)(C)CC=NCF 75.7, N-H in ammonia, N 107.2; formed C-N in CC(C)(C)N 85.8, C-H in CC=NCF 91.3; ΔH 182.9 - 177.1 = 5.8 kcal/mol

CC(C)(C)CC=NCN + chloromethane, CCl -> CCC=NCN + CC(C)(C)Cl; broken C-C in CC(C)(C)CC=NCN 75.6, C-Cl in chloromethane, CCl 83.6; formed C-C in CCC=NCN 78.6, C-Cl in CC(C)(C)Cl 85.4; ΔH 159.2 - 164.0 = -4.8 kcal/mol

CC(C)(C)CC=NCO + water, O -> CC(C)(C)CC=NO + methanol, CO; broken N-C in CC(C)(C)CC=NCO 74.3, O-H in water, O 118.6; formed N-O in CC(C)(C)CC=NO 61.6, C-H in methanol, CO 96.0; ΔH 192.9 - 157.6 = 35.3 kcal/mol

CC(C)CC=NCCN + ammonia, N -> NCC=NCCN + propane, CCC; broken C-C in CC(C)CC=NCCN 76.6, N-H in ammonia, N 107.2; formed C-N in NCC=NCCN 74.9, C-H in propane, CCC 98.4; ΔH 183.8 - 173.3 = 10.5 kcal/mol